Electron affinities of radicals, computed (gas phase, 298.15 K, from a machine-learned potential, ±3 kJ/mol):

radical: anion, electron affinity (kJ/mol)
COC(=O)c1ccc2cccc([NH])c2c1: COC(=O)c1ccc2cccc([NH-])c2c1, 204